**Conformers (computed, gas phase, atoms numbered as in the SMILES, hydrogens last, ±0.1 kcal/mol)**

**O/N=C\[C@@]1(Nc2ncc(Cl)cc2OC(F)(F)F)CCCCCS1**

{"conformer": "1", "shape": "H24-O1-N2-C3 176°; N2-C3-C4-N5 52°; C3-C4-N5-C6 41°; C4-N5-C6-N7 19°; C11-C12-O13-C14 79°", "relative_energy_kcal_per_mol": 0.00}
{"conformer": "2", "shape": "H24-O1-N2-C3 178°; N2-C3-C4-N5 53°; C3-C4-N5-C6 39°; C4-N5-C6-N7 22°; C11-C12-O13-C14 -60°", "relative_energy_kcal_per_mol": 0.25}
{"conformer": "3", "shape": "H24-O1-N2-C3 179°; N2-C3-C4-N5 -54°; C3-C4-N5-C6 -50°; C4-N5-C6-N7 -13°; C11-C12-O13-C14 -6°", "relative_energy_kcal_per_mol": 0.90}
{"conformer": "4", "shape": "H24-O1-N2-C3 179°; N2-C3-C4-N5 -54°; C3-C4-N5-C6 -178°; C4-N5-C6-N7 5°; C11-C12-O13-C14 78°; hydrogen bond N5-H···O1 2.11 Å", "relative_energy_kcal_per_mol": 1.26}
{"conformer": "5", "shape": "H24-O1-N2-C3 -179°; N2-C3-C4-N5 -172°; C3-C4-N5-C6 58°; C4-N5-C6-N7 11°; C11-C12-O13-C14 17°", "relative_energy_kcal_per_mol": 1.71}

**Nc1ccc(/C=N/C(=O)Cc2ccncc2)cc1**

{"conformer": "1", "shape": "H19-N1-C2-C3 24°; C4-C5-C6-N7 -2°; C6-N7-C8-O9 -44°; N7-C8-C10-C11 -70°; C8-C10-C11-C12 96°", "relative_energy_kcal_per_mol": 0.00}
{"conformer": "2", "shape": "H19-N1-C2-C3 -24°; C4-C5-C6-N7 -177°; C6-N7-C8-O9 50°; N7-C8-C10-C11 71°; C8-C10-C11-C12 -89°", "relative_energy_kcal_per_mol": 0.01}
{"conformer": "3", "shape": "H19-N1-C2-C3 25°; C4-C5-C6-N7 4°; C6-N7-C8-O9 52°; N7-C8-C10-C11 73°; C8-C10-C11-C12 -95°", "relative_energy_kcal_per_mol": 0.06}
{"conformer": "4", "shape": "H19-N1-C2-C3 23°; C4-C5-C6-N7 179°; C6-N7-C8-O9 -35°; N7-C8-C10-C11 80°; C8-C10-C11-C12 77°", "relative_energy_kcal_per_mol": 0.39}
{"conformer": "5", "shape": "H19-N1-C2-C3 159°; C4-C5-C6-N7 -180°; C6-N7-C8-O9 -35°; N7-C8-C10-C11 82°; C8-C10-C11-C12 74°", "relative_energy_kcal_per_mol": 0.41}

**Nc1ccc(/C=N\C(=O)Cc2ccncc2)cc1**

{"conformer": "1", "shape": "H19-N1-C2-C3 161°; C4-C5-C6-N7 -29°; C6-N7-C8-O9 96°; N7-C8-C10-C11 103°; C8-C10-C11-C12 -104°", "relative_energy_kcal_per_mol": 0.00}
{"conformer": "2", "shape": "H19-N1-C2-C3 158°; C4-C5-C6-N7 145°; C6-N7-C8-O9 94°; N7-C8-C10-C11 56°; C8-C10-C11-C12 84°", "relative_energy_kcal_per_mol": 0.37}
{"conformer": "3", "shape": "H19-N1-C2-C3 -159°; C4-C5-C6-N7 146°; C6-N7-C8-O9 93°; N7-C8-C10-C11 59°; C8-C10-C11-C12 -96°", "relative_energy_kcal_per_mol": 0.49}

**C#Cc1cccc(/C=C/c2ccc(OC)cc2)c1**

{"conformer": "1", "shape": "C6-C7-C8-C9 168°; C8-C9-C10-C11 173°; C12-C13-O14-C15 -1°", "relative_energy_kcal_per_mol": 0.00}
{"conformer": "2", "shape": "C6-C7-C8-C9 -1°; C8-C9-C10-C11 180°; C12-C13-O14-C15 1°", "relative_energy_kcal_per_mol": 0.01}
{"conformer": "3", "shape": "C6-C7-C8-C9 12°; C8-C9-C10-C11 -171°; C12-C13-O14-C15 -1°", "relative_energy_kcal_per_mol": 0.04}
{"conformer": "4", "shape": "C6-C7-C8-C9 11°; C8-C9-C10-C11 11°; C12-C13-O14-C15 -1°", "relative_energy_kcal_per_mol": 0.21}
{"conformer": "5", "shape": "C6-C7-C8-C9 -167°; C8-C9-C10-C11 13°; C12-C13-O14-C15 -1°", "relative_energy_kcal_per_mol": 0.22}

**C#Cc1cccc(/C=C\c2ccc(OC)cc2)c1**

{"conformer": "1", "shape": "C6-C7-C8-C9 141°; C8-C9-C10-C11 144°; C12-C13-O14-C15 -179°", "relative_energy_kcal_per_mol": 0.00}
{"conformer": "2", "shape": "C6-C7-C8-C9 41°; C8-C9-C10-C11 39°; C12-C13-O14-C15 -1°", "relative_energy_kcal_per_mol": 0.06}
{"conformer": "3", "shape": "C6-C7-C8-C9 -40°; C8-C9-C10-C11 145°; C12-C13-O14-C15 -1°", "relative_energy_kcal_per_mol": 0.07}
{"conformer": "4", "shape": "C6-C7-C8-C9 143°; C8-C9-C10-C11 144°; C12-C13-O14-C15 -1°", "relative_energy_kcal_per_mol": 0.08}

**O=C1N[C@@H]([N+](=O)[O-])[C@H]1CO**

{"conformer": "1", "shape": "N3-C4-N5-O6 175°; C4-C8-C9-O10 -82°; C8-C9-O10-H16 71°; hydrogen bond O10-H···O6 2.15 Å", "relative_energy_kcal_per_mol": 0.00}
{"conformer": "2", "shape": "N3-C4-N5-O6 -13°; C4-C8-C9-O10 54°; C8-C9-O10-H16 74°", "relative_energy_kcal_per_mol": 0.44}
{"conformer": "3", "shape": "N3-C4-N5-O6 -1°; C4-C8-C9-O10 166°; C8-C9-O10-H16 -58°", "relative_energy_kcal_per_mol": 0.69}
{"conformer": "4", "shape": "N3-C4-N5-O6 167°; C4-C8-C9-O10 52°; C8-C9-O10-H16 -168°", "relative_energy_kcal_per_mol": 1.15}